**Conformers, computed (gas phase, atoms numbered as in the SMILES, hydrogens last, ±0.4 kJ/mol)**

N#C[C@H]1C(=O)NC(=O)[C@@H]1N:

conformer	shape	energy above the lowest (kJ/mol)
1	C7-C9-N10-H14 41°	0.0
2	C7-C9-N10-H14 -49°	4.5
3	C7-C9-N10-H14 -61°	12.6

N#C[C@H]1C(=O)NC(=O)[C@H]1Oc1ccccc1:

conformer	shape	energy above the lowest (kJ/mol)
1	C7-C9-O10-C11 -99°; C9-O10-C11-C12 31°	0.0
2	C7-C9-O10-C11 -98°; C9-O10-C11-C12 32°	3.7

N#C[C@H]1C(=O)NC(=O)[C@H]1c1ccc([N+](=O)[O-])cc1:

conformer	shape	energy above the lowest (kJ/mol)
1	C7-C9-C10-C11 -128°; C12-C13-N14-O15 180°	0.0
2	C7-C9-C10-C11 -141°; C12-C13-N14-O15 179°	0.3

N#C[C@H]1C(=O)NC(=O)[C@H]1c1ccccc1:

conformer	shape	energy above the lowest (kJ/mol)
1	C7-C9-C10-C11 53°	0.0
2	C7-C9-C10-C11 -143°	1.3